## Calculated dissociation curves (isolated molecules, molecules kept rigid in the shapes that they have in contact, zero with the same shapes far apart, ±0.1 kcal/mol)

### O=C(F)CBr and acetamide, CC(N)=O, C···O

{"distance_angstrom": 2.30, "interaction_energy_kcal_per_mol": -5.8}
{"distance_angstrom": 2.50, "interaction_energy_kcal_per_mol": -8.9}
{"distance_angstrom": 2.70, "interaction_energy_kcal_per_mol": -9.7}
{"distance_angstrom": 2.90, "interaction_energy_kcal_per_mol": -9.2}
{"distance_angstrom": 3.10, "interaction_energy_kcal_per_mol": -8.3}
{"distance_angstrom": 3.40, "interaction_energy_kcal_per_mol": -6.6}
{"distance_angstrom": 3.70, "interaction_energy_kcal_per_mol": -5.2}
{"distance_angstrom": 4.20, "interaction_energy_kcal_per_mol": -3.4}
{"distance_angstrom": 4.70, "interaction_energy_kcal_per_mol": -2.3}
{"distance_angstrom": 5.70, "interaction_energy_kcal_per_mol": -1.2}
{"distance_angstrom": 6.70, "interaction_energy_kcal_per_mol": -0.7}
{"distance_angstrom": 8.70, "interaction_energy_kcal_per_mol": -0.3}

### CN(C=O)C[SiH3] and fluoromethane, CF, Si···F

{"distance_angstrom": 3.05, "interaction_energy_kcal_per_mol": -3.9}
{"distance_angstrom": 3.25, "interaction_energy_kcal_per_mol": -4.7}
{"distance_angstrom": 3.45, "interaction_energy_kcal_per_mol": -4.9}
{"distance_angstrom": 3.65, "interaction_energy_kcal_per_mol": -4.8}
{"distance_angstrom": 3.85, "interaction_energy_kcal_per_mol": -4.4}
{"distance_angstrom": 4.15, "interaction_energy_kcal_per_mol": -3.8}
{"distance_angstrom": 4.45, "interaction_energy_kcal_per_mol": -3.2}
{"distance_angstrom": 4.95, "interaction_energy_kcal_per_mol": -2.3}
{"distance_angstrom": 5.45, "interaction_energy_kcal_per_mol": -1.6}
{"distance_angstrom": 6.45, "interaction_energy_kcal_per_mol": -0.9}
{"distance_angstrom": 7.45, "interaction_energy_kcal_per_mol": -0.5}
{"distance_angstrom": 9.45, "interaction_energy_kcal_per_mol": -0.2}

### methanol, CO and urea, NC(N)=O, H···O

{"distance_angstrom": 1.46, "interaction_energy_kcal_per_mol": -4.0}
{"distance_angstrom": 1.66, "interaction_energy_kcal_per_mol": -9.7}
{"distance_angstrom": 1.86, "interaction_energy_kcal_per_mol": -10.9}
{"distance_angstrom": 2.06, "interaction_energy_kcal_per_mol": -10.2}
{"distance_angstrom": 2.26, "interaction_energy_kcal_per_mol": -8.8}
{"distance_angstrom": 2.56, "interaction_energy_kcal_per_mol": -6.6}
{"distance_angstrom": 2.86, "interaction_energy_kcal_per_mol": -4.8}
{"distance_angstrom": 3.36, "interaction_energy_kcal_per_mol": -2.8}
{"distance_angstrom": 3.86, "interaction_energy_kcal_per_mol": -1.7}
{"distance_angstrom": 4.86, "interaction_energy_kcal_per_mol": -0.7}
{"distance_angstrom": 5.86, "interaction_energy_kcal_per_mol": -0.4}
{"distance_angstrom": 7.86, "interaction_energy_kcal_per_mol": -0.1}

### C=C(Cl)[C@@H]1CO1 and acetic acid, CC(=O)O, O···H

{"distance_angstrom": 1.44, "interaction_energy_kcal_per_mol": -1.6}
{"distance_angstrom": 1.64, "interaction_energy_kcal_per_mol": -6.8}
{"distance_angstrom": 1.84, "interaction_energy_kcal_per_mol": -7.9}
{"distance_angstrom": 2.04, "interaction_energy_kcal_per_mol": -7.3}
{"distance_angstrom": 2.24, "interaction_energy_kcal_per_mol": -6.2}
{"distance_angstrom": 2.54, "interaction_energy_kcal_per_mol": -4.6}
{"distance_angstrom": 2.84, "interaction_energy_kcal_per_mol": -3.3}
{"distance_angstrom": 3.34, "interaction_energy_kcal_per_mol": -1.9}
{"distance_angstrom": 3.84, "interaction_energy_kcal_per_mol": -1.1}
{"distance_angstrom": 4.84, "interaction_energy_kcal_per_mol": -0.4}
{"distance_angstrom": 5.84, "interaction_energy_kcal_per_mol": -0.2}
{"distance_angstrom": 7.84, "interaction_energy_kcal_per_mol": -0.1}

### F[C@@H]1N[C@@H]1[SiH3] and chloroform, ClC(Cl)Cl, N···Cl

{"distance_angstrom": 3.05, "interaction_energy_kcal_per_mol": -3.5}
{"distance_angstrom": 3.25, "interaction_energy_kcal_per_mol": -5.2}
{"distance_angstrom": 3.45, "interaction_energy_kcal_per_mol": -5.7}
{"distance_angstrom": 3.65, "interaction_energy_kcal_per_mol": -5.4}
{"distance_angstrom": 3.85, "interaction_energy_kcal_per_mol": -4.8}
{"distance_angstrom": 4.15, "interaction_energy_kcal_per_mol": -3.8}
{"distance_angstrom": 4.45, "interaction_energy_kcal_per_mol": -2.9}
{"distance_angstrom": 4.95, "interaction_energy_kcal_per_mol": -1.8}
{"distance_angstrom": 5.45, "interaction_energy_kcal_per_mol": -1.2}
{"distance_angstrom": 6.45, "interaction_energy_kcal_per_mol": -0.5}
{"distance_angstrom": 7.45, "interaction_energy_kcal_per_mol": -0.2}
{"distance_angstrom": 9.45, "interaction_energy_kcal_per_mol": -0.1}

### OC=S and pyridine, c1ccncc1, H···N

{"distance_angstrom": 1.29, "interaction_energy_kcal_per_mol": -3.7}
{"distance_angstrom": 1.49, "interaction_energy_kcal_per_mol": -12.7}
{"distance_angstrom": 1.69, "interaction_energy_kcal_per_mol": -14.6}
{"distance_angstrom": 1.89, "interaction_energy_kcal_per_mol": -13.6}
{"distance_angstrom": 2.09, "interaction_energy_kcal_per_mol": -11.6}
{"distance_angstrom": 2.39, "interaction_energy_kcal_per_mol": -8.6}
{"distance_angstrom": 2.69, "interaction_energy_kcal_per_mol": -6.2}
{"distance_angstrom": 3.19, "interaction_energy_kcal_per_mol": -3.5}
{"distance_angstrom": 3.69, "interaction_energy_kcal_per_mol": -2.1}
{"distance_angstrom": 4.69, "interaction_energy_kcal_per_mol": -0.9}
{"distance_angstrom": 5.69, "interaction_energy_kcal_per_mol": -0.4}
{"distance_angstrom": 7.69, "interaction_energy_kcal_per_mol": -0.1}